# Calculated isomers (gas phase, 298.15 K)

## C14H21NO (±0.7 kcal/mol)

| isomer | enthalpy above the lowest of these (kcal/mol) |
| --- | --- |
| CCOc1ccnc2c1CCCCC[C@@H]2C | 0.0 |
| COc1ccc([C@@H]2CC[C@@H](N(C)C)C2)cc1 | 18.5 |
| CN(/C=C/C(C)(C)C)COc1ccccc1 | 20.5 |
| CCc1cccc([C@@H](C)[C@H]2C[C@@H](NO)C2)c1 | 45.4 |
| C(#C[C@@H]1CC[C@@H]2CNCC[C@@H]21)[C@@H]1CCCO1 | 48.1 |

## C7H11Cl (±0.18 kcal/mol)

| isomer | enthalpy above the lowest of these (kcal/mol) |
| --- | --- |
| C=C(Cl)/C=C/C(C)C | 0.0 |
| C=C(Cl)/C=C\C(C)C | 3.8 |

## C13H15F2N5O2 (±0.3 kcal/mol)

| isomer | enthalpy above the lowest of these (kcal/mol) |
| --- | --- |
| O/N=C/[C@@]12CC[C@H](C#Cc3n[nH]c(C(F)F)n3)O[C@@H]1CCN2 | 0.0 |
| O/N=C/[C@@]12CC[C@@H](C#Cc3n[nH]c(C(F)F)n3)O[C@@H]1CCN2 | 1.3 |
| O/N=C/[C@@]12CC[C@H](C#Cc3n[nH]c(C(F)F)n3)O[C@H]1CCN2 | 3.7 |
| O/N=C/[C@@]12CC[C@@H](C#Cc3n[nH]c(C(F)F)n3)O[C@H]1CCN2 | 3.8 |

## C10H20Si (±0.2 kcal/mol)

| isomer | enthalpy above the lowest of these (kcal/mol) |
| --- | --- |
| C=C[C@@H]([SiH3])C[C@@H](C=C)C(C)C | 0.0 |
| C=C[C@@H]([SiH3])C[C@H](C=C)C(C)C | 0.6 |

## C16H19N2OP (±0.3 kcal/mol)

| isomer | enthalpy above the lowest of these (kcal/mol) |
| --- | --- |
| C#C[C@@](CO)(C(C)C)[P@](C)c1ccc2cnncc2c1 | 0.0 |
| C#C[C@@](CO)(C(C)C)[P@@](C)c1ccc2cnncc2c1 | 0.4 |

## C12H22N2OS (±0.7 kcal/mol)

| isomer | enthalpy above the lowest of these (kcal/mol) |
| --- | --- |
| CC(=O)[C@@H]1CNCN[C@@H]2CCCCSC[C@H]21 | 0.0 |
| C1C[C@@H](NC[C@@H]2C[C@H]3CNCS[C@@H]3C2)CO1 | 3.0 |
| CS[C@@]12O[C@H]3CNCCCC[C@]31CCN2C | 10.8 |
| NN[C@@H]1S[C@@H]2C[C@@H]2[C@H]1[C@@H](O)C1CCCCC1 | 20.3 |
| CC[C@@H]1CCCC[C@@H]2NN[C@H]3COCS[C@@]123 | 20.6 |
| CCO[C@@H](N)[C@@H]1C[C@H](C)[C@H]2[C@H]1[C@@]1(N)CS[C@@H]21 | 32.6 |

## C12H13FO (±0.2 kcal/mol)

| isomer | enthalpy above the lowest of these (kcal/mol) |
| --- | --- |
| CC(=O)C/C=C/c1cccc(CF)c1 | 0.0 |
| CC(=O)C/C=C\c1cccc(CF)c1 | 0.8 |

## C15H17FN2O (±0.3 kcal/mol)

| isomer | enthalpy above the lowest of these (kcal/mol) |
| --- | --- |
| CC[C@@H](C)c1cnccc1[C@H](F)C(=O)c1ccc[nH]1 | 0.0 |
| CC[C@@H](C)c1cnccc1[C@@H](F)C(=O)c1ccc[nH]1 | 0.2 |